# Reaction enthalpies from bond strengths (calculated, gas phase, 298.15 K, bond dissociation enthalpies in kJ/mol, ±1.9 kJ/mol)

ClC1CCN=N1 + F -> FC1CCN=N1 + Cl
Broken: C-Cl in ClC1CCN=N1 290, F-H in F 570
Formed: C-F in FC1CCN=N1 416, Cl-H in Cl 431
ΔH = 860 - 847 = 13 kJ/mol

ClCC1CCN=N1 + C -> CCC1CCN=N1 + Cl
Broken: C-Cl in ClCC1CCN=N1 354, C-H in C 438
Formed: C-C in CCC1CCN=N1 377, Cl-H in Cl 431
ΔH = 792 - 808 = -16 kJ/mol